Calculated electron affinities of radicals (isolated molecules, 298.15 K, ±2 kJ/mol):

radical: anion; electron affinity (kJ/mol)
- CC(C)(C)c1cc([O])oc1C(=O)O: CC(C)(C)c1cc([O-])oc1C(=O)O; 268
- CC(C)(C)c1cc(O)oc1C([O])=O: CC(C)(C)c1cc(O)oc1C(=O)[O-]; 349
- [O]OC1CCCC1: [O-]OC1CCCC1; 122
- C=C[C](C#N)OCC=Cc1ccc(F)cc1: C=C[C-](C#N)OCC=Cc1ccc(F)cc1; 166
- O=C([CH]Br)NCCl: O=C([CH-]Br)NCCl; 221
- O=C(CBr)[N]CCl: O=C(CBr)[N-]CCl; 346
- [CH2]C(=O)CC(=N)OCc1ccc([N+](=O)[O-])cc1: [CH2-]C(=O)CC(=N)OCc1ccc([N+](=O)[O-])cc1; 250
- CC(=O)[CH]C(=N)OCc1ccc([N+](=O)[O-])cc1: CC(=O)[CH-]C(=N)OCc1ccc([N+](=O)[O-])cc1; 275
- [NH]C1CNCCCO1: [NH-]C1CNCCCO1; 143
- NC1C[N]CCCO1: NC1C[N-]CCCO1; 104
- [C]#Cc1c(S)cccc1C(C)=O: [C-]#Cc1c(S)cccc1C(C)=O; 371
- C#Cc1c([S])cccc1C(C)=O: C#Cc1c([S-])cccc1C(C)=O; 268
- C#Cc1c(S)cccc1C([CH2])=O: C#Cc1c(S)cccc1C([CH2-])=O; 210
- COc1cccc(S(=O)(=O)[N]CS)c1: COc1cccc(S(=O)(=O)[N-]CS)c1; 330
- COc1cccc(S(=O)(=O)NC[S])c1: COc1cccc(S(=O)(=O)NC[S-])c1; 296
- [NH]C(=O)C1CCC(c2ccccc2)CC1: [NH-]C(=O)C1CCC(c2ccccc2)CC1; 289
- NC(=O)[C]1CCC(c2ccccc2)CC1: NC(=O)[C-]1CCC(c2ccccc2)CC1; 142